**Bond lengths and angles (calculated, gas phase, atoms numbered as in the SMILES, hydrogens last)**

CP(C)N[C@@H]1CC[C@@H](C(N)=O)C1:

{"bond": "C1-P2", "length_angstrom": 1.833}
{"bond": "P2-C3", "length_angstrom": 1.839}
{"bond": "P2-N4", "length_angstrom": 1.698}
{"bond": "N4-C5", "length_angstrom": 1.446}
{"bond": "C5-C6", "length_angstrom": 1.527}
{"bond": "C6-C7", "length_angstrom": 1.532}
{"bond": "C7-C8", "length_angstrom": 1.566}
{"bond": "C8-C9", "length_angstrom": 1.515}
{"bond": "C9-N10", "length_angstrom": 1.360}
{"bond": "C9=O11", "length_angstrom": 1.218}
{"bond": "C8-C12", "length_angstrom": 1.531}
{"bond": "C12-C5", "length_angstrom": 1.532}

{"angle": "C1-P2-C3", "value_degrees": 97.6}
{"angle": "C1-P2-N4", "value_degrees": 101.0}
{"angle": "C3-P2-N4", "value_degrees": 104.6}
{"angle": "P2-N4-C5", "value_degrees": 125.5}
{"angle": "N4-C5-C6", "value_degrees": 113.7}
{"angle": "N4-C5-C12", "value_degrees": 115.9}
{"angle": "C6-C5-C12", "value_degrees": 102.0}
{"angle": "C5-C6-C7", "value_degrees": 104.2}
{"angle": "C6-C7-C8", "value_degrees": 105.6}
{"angle": "C7-C8-C9", "value_degrees": 109.1}
{"angle": "C7-C8-C12", "value_degrees": 105.2}
{"angle": "C9-C8-C12", "value_degrees": 110.9}
{"angle": "C8-C9-N10", "value_degrees": 115.1}
{"angle": "C8-C9-O11", "value_degrees": 122.9}

CP(C)N[C@@H]1CC[C@H](C(N)=O)C1:

{"bond": "C1-P2", "length_angstrom": 1.844}
{"bond": "P2-C3", "length_angstrom": 1.830}
{"bond": "P2-N4", "length_angstrom": 1.694}
{"bond": "N4-C5", "length_angstrom": 1.456}
{"bond": "C5-C6", "length_angstrom": 1.533}
{"bond": "C6-C7", "length_angstrom": 1.527}
{"bond": "C7-C8", "length_angstrom": 1.551}
{"bond": "C8-C9", "length_angstrom": 1.513}
{"bond": "C9-N10", "length_angstrom": 1.355}
{"bond": "C9=O11", "length_angstrom": 1.221}
{"bond": "C8-C12", "length_angstrom": 1.553}
{"bond": "C12-C5", "length_angstrom": 1.530}

{"angle": "C1-P2-C3", "value_degrees": 97.3}
{"angle": "C1-P2-N4", "value_degrees": 104.0}
{"angle": "C3-P2-N4", "value_degrees": 99.3}
{"angle": "P2-N4-C5", "value_degrees": 119.9}
{"angle": "N4-C5-C6", "value_degrees": 114.2}
{"angle": "N4-C5-C12", "value_degrees": 109.5}
{"angle": "C6-C5-C12", "value_degrees": 101.7}
{"angle": "C5-C6-C7", "value_degrees": 103.1}
{"angle": "C6-C7-C8", "value_degrees": 104.6}
{"angle": "C7-C8-C9", "value_degrees": 110.8}
{"angle": "C7-C8-C12", "value_degrees": 105.2}
{"angle": "C9-C8-C12", "value_degrees": 111.2}
{"angle": "C8-C9-N10", "value_degrees": 116.2}
{"angle": "C8-C9-O11", "value_degrees": 122.2}

C#CC[C@@](O)(C#N)Cc1ccco1:

{"bond": "C1#C2", "length_angstrom": 1.205}
{"bond": "C2-C3", "length_angstrom": 1.459}
{"bond": "C3-C4", "length_angstrom": 1.538}
{"bond": "C4-O5", "length_angstrom": 1.407}
{"bond": "C4-C6", "length_angstrom": 1.485}
{"bond": "C6#N7", "length_angstrom": 1.156}
{"bond": "C4-C8", "length_angstrom": 1.535}
{"bond": "C8-C9", "length_angstrom": 1.483}
{"bond": "C9:C10", "length_angstrom": 1.356}
{"bond": "C10:C11", "length_angstrom": 1.432}
{"bond": "C11:C12", "length_angstrom": 1.353}
{"bond": "C12:O13", "length_angstrom": 1.361}
{"bond": "O13:C9", "length_angstrom": 1.367}

{"angle": "C1-C2-C3", "value_degrees": 175.8}
{"angle": "C2-C3-C4", "value_degrees": 110.6}
{"angle": "C3-C4-O5", "value_degrees": 111.1}
{"angle": "C3-C4-C6", "value_degrees": 109.2}
{"angle": "C3-C4-C8", "value_degrees": 111.5}
{"angle": "O5-C4-C6", "value_degrees": 110.0}
{"angle": "O5-C4-C8", "value_degrees": 105.7}
{"angle": "C6-C4-C8", "value_degrees": 109.2}
{"angle": "C4-C6-N7", "value_degrees": 179.2}
{"angle": "C4-C8-C9", "value_degrees": 114.0}
{"angle": "C8-C9-C10", "value_degrees": 133.4}
{"angle": "C8-C9-O13", "value_degrees": 116.5}
{"angle": "C10-C9-O13", "value_degrees": 110.1}
{"angle": "C9-C10-C11", "value_degrees": 106.4}

FC(F)(F)[C@@H]1CCC[C@H](c2ccccc2)O1:

{"bond": "F1-C2", "length_angstrom": 1.334}
{"bond": "C2-F3", "length_angstrom": 1.341}
{"bond": "C2-F4", "length_angstrom": 1.331}
{"bond": "C2-C5", "length_angstrom": 1.516}
{"bond": "C5-C6", "length_angstrom": 1.520}
{"bond": "C6-C7", "length_angstrom": 1.525}
{"bond": "C7-C8", "length_angstrom": 1.524}
{"bond": "C8-C9", "length_angstrom": 1.525}
{"bond": "C9-C10", "length_angstrom": 1.502}
{"bond": "C10:C11", "length_angstrom": 1.392}
{"bond": "C11:C12", "length_angstrom": 1.391}
{"bond": "C12:C13", "length_angstrom": 1.390}
{"bond": "C13:C14", "length_angstrom": 1.391}
{"bond": "C14:C15", "length_angstrom": 1.390}
{"bond": "C9-O16", "length_angstrom": 1.426}
{"bond": "O16-C5", "length_angstrom": 1.407}
{"bond": "C15:C10", "length_angstrom": 1.393}

{"angle": "F1-C2-F3", "value_degrees": 107.5}
{"angle": "F1-C2-F4", "value_degrees": 107.7}
{"angle": "F1-C2-C5", "value_degrees": 112.3}
{"angle": "F3-C2-F4", "value_degrees": 107.5}
{"angle": "F3-C2-C5", "value_degrees": 109.8}
{"angle": "F4-C2-C5", "value_degrees": 111.9}
{"angle": "C2-C5-C6", "value_degrees": 112.2}
{"angle": "C2-C5-O16", "value_degrees": 106.1}
{"angle": "C6-C5-O16", "value_degrees": 112.0}
{"angle": "C5-C6-C7", "value_degrees": 108.9}
{"angle": "C6-C7-C8", "value_degrees": 110.0}
{"angle": "C7-C8-C9", "value_degrees": 110.4}
{"angle": "C8-C9-C10", "value_degrees": 112.2}
{"angle": "C8-C9-O16", "value_degrees": 110.0}

C=Cc1ccc(CN)nc1:

{"bond": "C1=C2", "length_angstrom": 1.336}
{"bond": "C2-C3", "length_angstrom": 1.466}
{"bond": "C3:C4", "length_angstrom": 1.396}
{"bond": "C4:C5", "length_angstrom": 1.384}
{"bond": "C5:C6", "length_angstrom": 1.395}
{"bond": "C6-C7", "length_angstrom": 1.510}
{"bond": "C7-N8", "length_angstrom": 1.457}
{"bond": "C6:N9", "length_angstrom": 1.337}
{"bond": "N9:C10", "length_angstrom": 1.332}
{"bond": "C10:C3", "length_angstrom": 1.397}

{"angle": "C1-C2-C3", "value_degrees": 126.3}
{"angle": "C2-C3-C4", "value_degrees": 124.2}
{"angle": "C2-C3-C10", "value_degrees": 119.2}
{"angle": "C4-C3-C10", "value_degrees": 116.6}
{"angle": "C3-C4-C5", "value_degrees": 119.3}
{"angle": "C4-C5-C6", "value_degrees": 119.5}
{"angle": "C5-C6-C7", "value_degrees": 122.0}
{"angle": "C5-C6-N9", "value_degrees": 121.9}
{"angle": "C7-C6-N9", "value_degrees": 116.1}
{"angle": "C6-C7-N8", "value_degrees": 114.9}
{"angle": "C6-N9-C10", "value_degrees": 117.9}
{"angle": "N9-C10-C3", "value_degrees": 124.7}

C=CC[C@@H](N)N(C)C:

{"bond": "C1=C2", "length_angstrom": 1.332}
{"bond": "C2-C3", "length_angstrom": 1.496}
{"bond": "C3-C4", "length_angstrom": 1.528}
{"bond": "C4-N5", "length_angstrom": 1.459}
{"bond": "C4-N6", "length_angstrom": 1.465}
{"bond": "N6-C7", "length_angstrom": 1.451}
{"bond": "N6-C8", "length_angstrom": 1.450}

{"angle": "C1-C2-C3", "value_degrees": 123.8}
{"angle": "C2-C3-C4", "value_degrees": 112.0}
{"angle": "C3-C4-N5", "value_degrees": 108.5}
{"angle": "C3-C4-N6", "value_degrees": 110.6}
{"angle": "N5-C4-N6", "value_degrees": 117.5}
{"angle": "C4-N6-C7", "value_degrees": 114.2}
{"angle": "C4-N6-C8", "value_degrees": 111.7}
{"angle": "C7-N6-C8", "value_degrees": 110.1}